Enthalpies of isomers (calculated, gas phase, 298.15 K, machine-learned potential, ±0.2 kcal/mol):

**C8H16N2O**

| isomer | relative enthalpy (kcal/mol) |
| --- | --- |
| CO/C(CC1CCC1)=N\CN | 3.5 |
| CO/C(CC1CCC1)=N/CN | 0.0 |

**C14H20N2OS**

| isomer | relative enthalpy (kcal/mol) |
| --- | --- |
| CN(C/C=N\O)c1cccc2c1CCC[C@H](S)C2 | 0.9 |
| CN(C/C=N/O)c1cccc2c1CCC[C@H](S)C2 | 0.0 |

**C16H30N2OS**

| isomer | relative enthalpy (kcal/mol) |
| --- | --- |
| CO[C@H]1CNCC[C@@H]1CS[C@H]1CNCC[C@@H]2CCC[C@H]21 | 0.1 |
| CO[C@H]1CNCC[C@H]1CS[C@H]1CNCC[C@@H]2CCC[C@H]21 | 0.8 |
| CO[C@H]1CNCC[C@@H]1CS[C@H]1CNCC[C@@H]2CCC[C@@H]21 | 4.3 |
| CO[C@H]1CNCC[C@@H]1CS[C@H]1CNCC[C@H]2CCC[C@@H]21 | 0.0 |

**C6H7F3O2S**

| isomer | relative enthalpy (kcal/mol) |
| --- | --- |
| C[S@](=O)/C=C\C(=O)CC(F)(F)F | 2.2 |
| C[S@](=O)/C=C/C(=O)CC(F)(F)F | 0.0 |